Geometry and vibrations of C=C(C)[C@@](O)(C#N)CCC(C)=O, C9H13NO2, computed (isolated molecules, Å, at the energy minimum)

Vibrational wavenumbers, cm⁻¹: 19, 45, 66, 101, 127, 139, 164, 172, 204, 246, 284, 336, 391, 417, 440, 460, 472, 528, 582, 592, 629, 668, 692, 734, 771, 850, 915, 930, 946, 974, 1011, 1020, 1032, 1074, 1083, 1125, 1151, 1211, 1248, 1286, 1315, 1371, 1395, 1414, 1422, 1440, 1452, 1470, 1473, 1480, 1487, 1493, 1501, 1705, 1762, 2274, 3033, 3036, 3048, 3061, 3074, 3097, 3116, 3119, 3136, 3160, 3170, 3263, 3603
Zero-point energy: 541.3 kJ/mol
Entropy at 298.15 K (vibrations below 60 cm^-1 counted as 60): 480.3 J/(mol K)
Rotational constants (GHz): 1.690, 0.584, 0.539

25
C9H13NO2
H 0.9506 0.7688 -1.1556
O -1.5395 0.7389 -0.9197
H -1.2274 1.5131 -0.4222
C -0.3789 -2.8059 -1.2314
C 1.1330 2.6770 2.5731
H 2.1856 2.9078 2.4070
O -0.2997 2.5549 0.6866
C 1.1318 0.6600 1.0041
C -0.8213 -1.4246 -1.6137
H -1.6098 -0.1208 -3.0624
H 0.8499 -0.0160 1.8171
H 0.6223 -2.8122 -0.7977
H 0.5869 3.5890 2.7895
H -0.3726 -3.4528 -2.1050
N -1.5899 -1.3149 1.7708
C 0.5661 2.0154 1.3494
C -1.2642 -1.1154 -2.8310
C -0.7398 -0.3471 -0.5410
H 2.2202 0.7406 1.0608
H -1.0495 -3.2353 -0.4866
C -1.2470 -0.9087 0.7432
C 0.7410 0.0686 -0.3463
H 1.3674 -0.8076 -0.5072
H -1.2968 -1.8697 -3.6046
H 1.0816 1.9967 3.4227